Geometry of C#Cc1cnc([N+](=O)[O-])cn1, C6H3N3O2 (calculated, gas phase, Å, at the energy minimum)

14
C#Cc1cnc([N+](=O)[O-])cn1
C 2.8001 -2.2265 -1.2776
C 1.9424 -1.5014 -0.8401
C 0.8906 -0.6624 -0.3573
C -0.3845 -0.7361 -0.9353
N -1.3858 0.0265 -0.5142
C -1.0961 0.8456 0.4723
N -2.1998 1.7065 0.9575
O -1.9174 2.4698 1.8727
O -3.2840 1.5984 0.4257
C 0.1537 0.9448 1.0687
N 1.1589 0.1808 0.6481
H 3.5675 -2.8588 -1.6510
H -0.5838 -1.4221 -1.7460
H 0.3382 1.6349 1.8766

Rotational constants (GHz): 4.164, 0.622, 0.541